Computed electron affinities of radicals (gas phase, 298.15 K, ±0.5 kcal/mol)

radical: anion; electron affinity (kcal/mol)
- O=S(=O)([CH]O)NCC(F)(F)F: O=S(=O)([CH-]O)NCC(F)(F)F; 44.7
- [C]#CCOC(=O)c1cccc(CC)c1: [C-]#CCOC(=O)c1cccc(CC)c1; 77.5
- [O]CS(=O)(=O)NCC(F)(F)F: O=S(=O)(C[O-])NCC(F)(F)F; 83.4
- O=S(=O)(CO)[N]CC(F)(F)F: O=S(=O)(CO)[N-]CC(F)(F)F; 86.0